**Bond dissociation enthalpies (calculated, isolated molecules, 298.15 K, from a machine-learned potential, ±2 kJ/mol)**

**CC(=O)c1ccccc1C1CC1**

{"bond": "C-H", "radicals_formed": "CC(=O)c1c[c]ccc1C1CC1 + hydrogen atom ([H])", "bond_dissociation_enthalpy_kj_per_mol": 473}
{"bond": "C-H", "radicals_formed": "CC(=O)c1cc[c]cc1C1CC1 + hydrogen atom ([H])", "bond_dissociation_enthalpy_kj_per_mol": 471}
{"bond": "C-H", "radicals_formed": "CC(=O)c1ccc[c]c1C1CC1 + hydrogen atom ([H])", "bond_dissociation_enthalpy_kj_per_mol": 468}
{"bond": "C-H", "radicals_formed": "CC(=O)c1[c]cccc1C1CC1 + hydrogen atom ([H])", "bond_dissociation_enthalpy_kj_per_mol": 465}
{"bond": "C-H", "radicals_formed": "CC(=O)c1ccccc1C1[CH]C1 + hydrogen atom ([H])", "bond_dissociation_enthalpy_kj_per_mol": 453}
{"bond": "C-C", "radicals_formed": "CC(=O)c1[c]cccc1 + [CH]1CC1", "bond_dissociation_enthalpy_kj_per_mol": 453}
{"bond": "C-H", "radicals_formed": "CC(=O)c1ccccc1[C]1CC1 + hydrogen atom ([H])", "bond_dissociation_enthalpy_kj_per_mol": 406}
{"bond": "C-H", "radicals_formed": "[CH2]C(=O)c1ccccc1C1CC1 + hydrogen atom ([H])", "bond_dissociation_enthalpy_kj_per_mol": 400}
{"bond": "C-C", "radicals_formed": "acetyl radical (C[C]=O) + [c]1ccccc1C1CC1", "bond_dissociation_enthalpy_kj_per_mol": 393}
{"bond": "C-C", "radicals_formed": "methyl radical ([CH3]) + O=[C]c1ccccc1C1CC1", "bond_dissociation_enthalpy_kj_per_mol": 346}

**CC(=O)c1ccccc1Cc1ccccc1**

{"bond": "C-H", "radicals_formed": "CC(=O)c1c[c]ccc1Cc1ccccc1 + hydrogen atom ([H])", "bond_dissociation_enthalpy_kj_per_mol": 473}
{"bond": "C-H", "radicals_formed": "CC(=O)c1cc[c]cc1Cc1ccccc1 + hydrogen atom ([H])", "bond_dissociation_enthalpy_kj_per_mol": 472}
{"bond": "C-H", "radicals_formed": "CC(=O)c1ccccc1Cc1[c]cccc1 + hydrogen atom ([H])", "bond_dissociation_enthalpy_kj_per_mol": 471}
{"bond": "C-H", "radicals_formed": "CC(=O)c1ccc[c]c1Cc1ccccc1 + hydrogen atom ([H])", "bond_dissociation_enthalpy_kj_per_mol": 471}
{"bond": "C-H", "radicals_formed": "CC(=O)c1ccccc1Cc1cc[c]cc1 + hydrogen atom ([H])", "bond_dissociation_enthalpy_kj_per_mol": 470}
{"bond": "C-H", "radicals_formed": "CC(=O)c1ccccc1Cc1c[c]ccc1 + hydrogen atom ([H])", "bond_dissociation_enthalpy_kj_per_mol": 470}
{"bond": "C-H", "radicals_formed": "CC(=O)c1[c]cccc1Cc1ccccc1 + hydrogen atom ([H])", "bond_dissociation_enthalpy_kj_per_mol": 465}
{"bond": "C-C", "radicals_formed": "acetyl radical (C[C]=O) + [c]1ccccc1Cc1ccccc1", "bond_dissociation_enthalpy_kj_per_mol": 402}
{"bond": "C-H", "radicals_formed": "[CH2]C(=O)c1ccccc1Cc1ccccc1 + hydrogen atom ([H])", "bond_dissociation_enthalpy_kj_per_mol": 400}
{"bond": "C-C", "radicals_formed": "[CH2]c1ccccc1C(C)=O + phenyl radical ([c]1ccccc1)", "bond_dissociation_enthalpy_kj_per_mol": 381}
{"bond": "C-C", "radicals_formed": "CC(=O)c1[c]cccc1 + benzyl radical ([CH2]c1ccccc1)", "bond_dissociation_enthalpy_kj_per_mol": 368}
{"bond": "C-H", "radicals_formed": "CC(=O)c1ccccc1[CH]c1ccccc1 + hydrogen atom ([H])", "bond_dissociation_enthalpy_kj_per_mol": 353}
{"bond": "C-C", "radicals_formed": "methyl radical ([CH3]) + O=[C]c1ccccc1Cc1ccccc1", "bond_dissociation_enthalpy_kj_per_mol": 348}

**CC(=O)c1ccccc1N**

{"bond": "C-H", "radicals_formed": "CC(=O)c1c[c]ccc1N + hydrogen atom ([H])", "bond_dissociation_enthalpy_kj_per_mol": 477}
{"bond": "C-H", "radicals_formed": "CC(=O)c1ccc[c]c1N + hydrogen atom ([H])", "bond_dissociation_enthalpy_kj_per_mol": 474}
{"bond": "C-H", "radicals_formed": "CC(=O)c1cc[c]cc1N + hydrogen atom ([H])", "bond_dissociation_enthalpy_kj_per_mol": 470}
{"bond": "C-H", "radicals_formed": "CC(=O)c1[c]cccc1N + hydrogen atom ([H])", "bond_dissociation_enthalpy_kj_per_mol": 465}
{"bond": "C-N", "radicals_formed": "CC(=O)c1[c]cccc1 + amino radical ([NH2])", "bond_dissociation_enthalpy_kj_per_mol": 448}
{"bond": "C-C", "radicals_formed": "acetyl radical (C[C]=O) + Nc1[c]cccc1", "bond_dissociation_enthalpy_kj_per_mol": 428}
{"bond": "C-H", "radicals_formed": "[CH2]C(=O)c1ccccc1N + hydrogen atom ([H])", "bond_dissociation_enthalpy_kj_per_mol": 406}
{"bond": "N-H", "radicals_formed": "CC(=O)c1ccccc1[NH] + hydrogen atom ([H])", "bond_dissociation_enthalpy_kj_per_mol": 402}
{"bond": "C-C", "radicals_formed": "methyl radical ([CH3]) + Nc1ccccc1[C]=O", "bond_dissociation_enthalpy_kj_per_mol": 355}